Geometry and vibrations, calculated (gas phase, Å, at the energy minimum)

CP(C)CO/C=C/Oc1ccccc1, C11H15O2P

29
CP(C)CO/C=C/Oc1ccccc1
C 2.4888 1.6680 -3.7583
P 0.7028 1.9532 -3.4529
C -0.0060 0.5456 -4.3917
C 0.5795 1.2671 -1.7486
O 1.1315 -0.0395 -1.6589
C 1.0733 -0.6231 -0.4369
C 0.5953 -0.0890 0.6882
O 0.7396 -0.8032 1.8590
C -0.3694 -0.9136 2.6562
C -0.1379 -1.3285 3.9657
C -1.2070 -1.4805 4.8342
C -2.5075 -1.2170 4.4081
C -2.7255 -0.8078 3.1005
C -1.6612 -0.6566 2.2132
H 2.7783 0.6425 -3.5351
H 2.7057 1.8859 -4.8034
H 3.0767 2.3501 -3.1453
H 0.1259 0.7327 -5.4567
H -1.0751 0.4770 -4.1939
H 0.4702 -0.3972 -4.1281
H 1.1035 1.9414 -1.0628
H -0.4766 1.2462 -1.4581
H 1.4937 -1.6180 -0.4374
H 0.1557 0.8936 0.7807
H 0.8777 -1.5236 4.2780
H -1.0243 -1.8014 5.8500
H -3.3380 -1.3333 5.0888
H -3.7305 -0.6089 2.7558
H -1.8393 -0.3618 1.1899

Vibrational wavenumbers, cm⁻¹: 23, 32, 38, 70, 111, 129, 162, 185, 201, 226, 248, 256, 289, 332, 344, 397, 420, 440, 512, 593, 618, 648, 688, 703, 731, 767, 778, 792, 812, 836, 845, 847, 906, 915, 934, 956, 972, 980, 994, 998, 1016, 1044, 1098, 1153, 1171, 1187, 1219, 1256, 1275, 1316, 1317, 1325, 1330, 1336, 1350, 1355, 1465, 1472, 1473, 1484, 1485, 1492, 1530, 1639, 1650, 1719, 2997, 3037, 3039, 3046, 3126, 3127, 3133, 3134, 3184, 3192, 3199, 3205, 3211, 3214, 3216
Zero-point energy: 621.7 kJ/mol
Entropy at 298.15 K (vibrations below 60 cm^-1 counted as 60): 515.7 J/(mol K)
Rotational constants (GHz): 1.909, 0.195, 0.184

CP(C)CO/C=C\Oc1ccccc1, C11H15O2P

29
CP(C)CO/C=C\Oc1ccccc1
C 1.2424 -1.1249 -1.9673
P 2.2291 -1.8793 -0.6166
C 0.8695 -2.5880 0.3914
C 2.5715 -0.3677 0.3787
O 1.3853 0.3931 0.5920
C 1.5171 1.4246 1.4621
C 0.6775 2.4618 1.4645
O -0.3166 2.6817 0.5462
C -1.1714 1.6596 0.2057
C -1.7468 1.7407 -1.0567
C -2.6609 0.7743 -1.4562
C -3.0019 -0.2693 -0.6015
C -2.4233 -0.3328 0.6614
C -1.5070 0.6284 1.0742
H 1.8849 -0.4982 -2.5851
H 0.8484 -1.9229 -2.5959
H 0.4165 -0.5273 -1.5819
H 0.0822 -1.8569 0.5722
H 0.4509 -3.4426 -0.1393
H 1.2638 -2.9455 1.3424
H 2.9997 -0.6741 1.3390
H 3.3140 0.2404 -0.1463
H 2.2999 1.3587 2.2080
H 0.7901 3.2570 2.1840
H -1.4672 2.5569 -1.7070
H -3.1039 0.8367 -2.4403
H -3.7110 -1.0217 -0.9141
H -2.6837 -1.1370 1.3356
H -1.0490 0.5742 2.0509

Vibrational wavenumbers, cm⁻¹: 16, 32, 48, 64, 88, 122, 151, 188, 195, 199, 247, 254, 272, 308, 399, 420, 426, 482, 508, 591, 622, 680, 702, 728, 728, 759, 767, 785, 798, 831, 839, 846, 873, 911, 919, 945, 976, 979, 996, 1008, 1020, 1043, 1092, 1097, 1161, 1169, 1185, 1237, 1256, 1311, 1316, 1321, 1330, 1341, 1352, 1415, 1463, 1471, 1474, 1482, 1486, 1491, 1529, 1640, 1648, 1722, 3003, 3032, 3033, 3056, 3122, 3123, 3127, 3129, 3169, 3182, 3189, 3204, 3208, 3213, 3230
Zero-point energy: 620.7 kJ/mol
Entropy at 298.15 K (vibrations below 60 cm^-1 counted as 60): 516.4 J/(mol K)
Rotational constants (GHz): 0.805, 0.483, 0.372

CCc1ccc(C#N)s1, C7H7NS

16
CCc1ccc(C#N)s1
C 0.7571 2.4420 -0.2265
C -0.3635 1.5678 -0.7855
C -0.3091 0.1587 -0.2836
C -0.0191 -0.9798 -0.9880
C -0.0303 -2.1505 -0.1919
C -0.3319 -1.8801 1.1181
C -0.4335 -2.8077 2.1859
N -0.5197 -3.5605 3.0632
S -0.5993 -0.1982 1.3724
H 1.7312 2.0293 -0.4837
H 0.6962 2.5061 0.8592
H 0.6919 3.4515 -0.6288
H -1.3308 2.0076 -0.5381
H -0.3025 1.5318 -1.8732
H 0.1922 -0.9717 -2.0465
H 0.1711 -3.1464 -0.5528

Vibrational wavenumbers, cm⁻¹: 29, 88, 134, 179, 219, 307, 346, 442, 482, 510, 559, 592, 643, 695, 755, 794, 823, 905, 965, 1041, 1082, 1097, 1176, 1199, 1244, 1297, 1350, 1380, 1419, 1491, 1502, 1506, 1515, 1579, 2274, 3044, 3049, 3092, 3124, 3129, 3216, 3236
Zero-point energy: 320.0 kJ/mol
Entropy at 298.15 K (vibrations below 60 cm^-1 counted as 60): 389.7 J/(mol K)
Rotational constants (GHz): 3.815, 0.832, 0.719

[N-]=[N+]=Cc1cccs1, C5H4N2S

12
[N-]=[N+]=Cc1cccs1
N -2.0765 0.3591 2.8030
N -1.1586 0.7240 2.2357
C -0.1220 1.0971 1.5446
C 0.1818 0.4043 0.3131
C -0.4837 -0.6374 -0.2849
C 0.1300 -1.0505 -1.4982
C 1.2441 -0.3251 -1.8024
S 1.5577 0.8714 -0.6128
H 0.4497 1.9147 1.9460
H -1.3752 -1.0864 0.1271
H -0.2422 -1.8515 -2.1175
H 1.8951 -0.4197 -2.6538

Vibrational wavenumbers, cm⁻¹: 54, 118, 231, 298, 445, 459, 484, 510, 574, 600, 690, 756, 814, 824, 864, 908, 1059, 1094, 1131, 1196, 1274, 1390, 1418, 1492, 1565, 2122, 3208, 3225, 3254, 3260
Zero-point energy: 211.2 kJ/mol
Entropy at 298.15 K (vibrations below 60 cm^-1 counted as 60): 356.8 J/(mol K)
Rotational constants (GHz): 4.689, 1.148, 0.922